Geometry (computed, isolated molecules, Å, at the energy minimum)

CC(C)(C)/C=N/C(=O)CC1CC1, C10H17NO

29
C10H17NO
C -1.798 -2.121 0.018
C -1.177 -1.314 1.147
C -2.152 -1.196 2.321
C 0.119 -1.975 1.627
C -0.834 0.079 0.705
N -1.010 0.507 -0.478
C -0.666 1.856 -0.722
O -1.159 2.772 -0.107
C 0.318 2.035 -1.852
C 1.506 1.115 -1.723
C 2.861 1.600 -2.143
C 2.543 1.426 -0.681
H -1.117 -2.197 -0.829
H -2.031 -3.126 0.371
H -2.716 -1.655 -0.336
H -1.728 -0.597 3.129
H -2.377 -2.187 2.716
H -3.086 -0.731 2.006
H 0.833 -2.072 0.809
H -0.096 -2.971 2.015
H 0.586 -1.395 2.424
H -0.406 0.731 1.476
H 0.630 3.078 -1.846
H -0.209 1.844 -2.790
H 1.295 0.068 -1.888
H 3.535 0.892 -2.600
H 2.933 2.608 -2.521
H 3.004 0.604 -0.155
H 2.400 2.322 -0.093

Rotational constants (GHz): 1.443, 0.522, 0.447

CC(C)(C)/C=N\C(=O)CC1CC1, C10H17NO

29
C10H17NO
C -0.486 1.258 -0.508
C -1.888 0.658 -0.448
C -2.288 0.118 -1.828
C -2.880 1.736 -0.012
C -1.999 -0.491 0.536
N -1.154 -1.388 0.837
C 0.105 -1.559 0.256
O 0.244 -2.028 -0.852
C 1.254 -1.287 1.202
C 2.586 -1.277 0.511
C 3.749 -0.604 1.179
C 3.119 0.012 -0.043
H 0.244 0.563 -0.917
H -0.501 2.134 -1.157
H -0.154 1.580 0.480
H -3.290 -0.312 -1.805
H -1.589 -0.651 -2.154
H -2.287 0.934 -2.552
H -2.620 2.140 0.967
H -2.877 2.557 -0.729
H -3.894 1.339 0.041
H -2.964 -0.570 1.038
H 1.213 -2.061 1.973
H 1.071 -0.340 1.716
H 2.802 -2.165 -0.065
H 3.569 -0.122 2.129
H 4.724 -1.052 1.075
H 2.523 0.902 0.099
H 3.669 -0.024 -0.971

Rotational constants (GHz): 1.715, 0.518, 0.479